Reaction enthalpies from bond strengths, calculated (gas phase, 298.15 K, bond dissociation enthalpies in kJ/mol, from a machine-learned potential, ±1.9 kJ/mol)

CSc1cc(N)[nH]n1 + [H][H] -> N + CSc1cc[nH]n1; broken N-C in CSc1cc(N)[nH]n1 455, H-H in [H][H] 435; formed N-H in N 449, C-H in CSc1cc[nH]n1 499; ΔH 890 - 948 = -58 kJ/mol

CC(=S)N(C)C + Br -> CBr + CN(C)C=S; broken C-C in CC(=S)N(C)C 342, Br-H in Br 365; formed C-Br in CBr 294, C-H in CN(C)C=S 384; ΔH 707 - 678 = 29 kJ/mol

C#CC1CNCCO1 + N -> C#CN + C1COCCN1; broken C-C in C#CC1CNCCO1 504, N-H in N 449; formed C-N in C#CN 505, C-H in C1COCCN1 404; ΔH 953 - 909 = 44 kJ/mol